Computed conformers (isolated molecules, atoms numbered as in the SMILES, hydrogens last, ±0.1 kcal/mol)

**C=COCc1cccc(/N=C/N2CNC[C@H]2/C=N/OC)c1**

conformer: shape | relative energy (kcal/mol)
- 1: C1-C2-O3-C4 3°; C2-O3-C4-C5 -74°; O3-C4-C5-C6 154°; C8-C9-N10-C11 -138°; N10-C11-N12-C13 -7° | 0.00
- 2: C1-C2-O3-C4 3°; C2-O3-C4-C5 -74°; O3-C4-C5-C6 -32°; C8-C9-N10-C11 43°; N10-C11-N12-C13 -8° | 0.15
- 3: C1-C2-O3-C4 0°; C2-O3-C4-C5 -179°; O3-C4-C5-C6 64°; C8-C9-N10-C11 43°; N10-C11-N12-C13 -7° | 0.52
- 4: C1-C2-O3-C4 -1°; C2-O3-C4-C5 -178°; O3-C4-C5-C6 -123°; C8-C9-N10-C11 43°; N10-C11-N12-C13 -8° | 0.53
- 5: C1-C2-O3-C4 0°; C2-O3-C4-C5 180°; O3-C4-C5-C6 -73°; C8-C9-N10-C11 -44°; N10-C11-N12-C13 158° | 0.86

**C=COCc1cccc(/N=C/N2CNC[C@H]2/C=N\OC)c1**

- 1: C1-C2-O3-C4 4°; C2-O3-C4-C5 -74°; O3-C4-C5-C6 156°; C8-C9-N10-C11 -138°; N10-C11-N12-C13 167° | 0.00
- 2: C1-C2-O3-C4 -1°; C2-O3-C4-C5 -178°; O3-C4-C5-C6 -124°; C8-C9-N10-C11 142°; N10-C11-N12-C13 163° | 0.01
- 3: C1-C2-O3-C4 3°; C2-O3-C4-C5 -75°; O3-C4-C5-C6 -34°; C8-C9-N10-C11 -44°; N10-C11-N12-C13 160° | 0.25
- 4: C1-C2-O3-C4 3°; C2-O3-C4-C5 -74°; O3-C4-C5-C6 -32°; C8-C9-N10-C11 44°; N10-C11-N12-C13 165° | 0.42
- 5: C1-C2-O3-C4 -1°; C2-O3-C4-C5 -178°; O3-C4-C5-C6 -113°; C8-C9-N10-C11 -44°; N10-C11-N12-C13 159° | 0.55

**C=COCc1cccc(/N=C\N2CNC[C@H]2/C=N/OC)c1**

- 1: C1-C2-O3-C4 2°; C2-O3-C4-C5 177°; O3-C4-C5-C6 105°; C8-C9-N10-C11 -78°; N10-C11-N12-C13 -178° | 0.00
- 2: C1-C2-O3-C4 1°; C2-O3-C4-C5 -179°; O3-C4-C5-C6 -150°; C8-C9-N10-C11 -123°; N10-C11-N12-C13 177° | 0.46
- 3: C1-C2-O3-C4 3°; C2-O3-C4-C5 -72°; O3-C4-C5-C6 150°; C8-C9-N10-C11 -70°; N10-C11-N12-C13 -22° | 1.15
- 4: C1-C2-O3-C4 1°; C2-O3-C4-C5 178°; O3-C4-C5-C6 -32°; C8-C9-N10-C11 -59°; N10-C11-N12-C13 -25° | 2.06
- 5: C1-C2-O3-C4 0°; C2-O3-C4-C5 -179°; O3-C4-C5-C6 -153°; C8-C9-N10-C11 -74°; N10-C11-N12-C13 -25° | 2.86

**C=COCc1cccc(/N=C\N2CNC[C@H]2/C=N\OC)c1**

- 1: C1-C2-O3-C4 4°; C2-O3-C4-C5 -76°; O3-C4-C5-C6 -21°; C8-C9-N10-C11 -70°; N10-C11-N12-C13 176° | 0.00
- 2: C1-C2-O3-C4 -2°; C2-O3-C4-C5 -73°; O3-C4-C5-C6 -45°; C8-C9-N10-C11 117°; N10-C11-N12-C13 -31°; hydrogen bond N14-H···O19 2.24 Å | 1.26
- 3: C1-C2-O3-C4 0°; C2-O3-C4-C5 179°; O3-C4-C5-C6 101°; C8-C9-N10-C11 128°; N10-C11-N12-C13 -177°; hydrogen bond N14-H···O19 2.23 Å | 1.34
- 4: C1-C2-O3-C4 168°; C2-O3-C4-C5 178°; O3-C4-C5-C6 -33°; C8-C9-N10-C11 79°; N10-C11-N12-C13 173° | 1.50
- 5: C1-C2-O3-C4 164°; C2-O3-C4-C5 171°; O3-C4-C5-C6 136°; C8-C9-N10-C11 -76°; N10-C11-N12-C13 -27° | 2.80

**C[C@H]1CC[C@](F)(CCCc2nnco2)[C@@H]1CN**

- 1: C4-C5-C7-C8 169°; C5-C7-C8-C9 171°; C7-C8-C9-C10 -60°; C8-C9-C10-N11 -50°; C5-C15-C16-N17 -57° | 0.00
- 2: C4-C5-C7-C8 60°; C5-C7-C8-C9 179°; C7-C8-C9-C10 -60°; C8-C9-C10-N11 113°; C5-C15-C16-N17 -59° | 1.13
- 3: C4-C5-C7-C8 176°; C5-C7-C8-C9 -177°; C7-C8-C9-C10 -69°; C8-C9-C10-N11 -8°; C5-C15-C16-N17 177° | 1.30
- 4: C4-C5-C7-C8 59°; C5-C7-C8-C9 178°; C7-C8-C9-C10 64°; C8-C9-C10-N11 -111°; C5-C15-C16-N17 -178° | 1.44
- 5: C4-C5-C7-C8 57°; C5-C7-C8-C9 175°; C7-C8-C9-C10 179°; C8-C9-C10-N11 116°; C5-C15-C16-N17 -59° | 1.80

**C[C@H]1CC[C@@](F)(CCCc2nnco2)[C@H]1CN**

- 1: C4-C5-C7-C8 -59°; C5-C7-C8-C9 -176°; C7-C8-C9-C10 62°; C8-C9-C10-N11 -115°; C5-C15-C16-N17 55° | 0.00
- 2: C4-C5-C7-C8 -60°; C5-C7-C8-C9 179°; C7-C8-C9-C10 179°; C8-C9-C10-N11 109°; C5-C15-C16-N17 55° | 0.54
- 3: C4-C5-C7-C8 180°; C5-C7-C8-C9 -173°; C7-C8-C9-C10 63°; C8-C9-C10-N11 -117°; C5-C15-C16-N17 -160° | 0.85
- 4: C4-C5-C7-C8 -172°; C5-C7-C8-C9 -179°; C7-C8-C9-C10 -60°; C8-C9-C10-N11 114°; C5-C15-C16-N17 63° | 1.13
- 5: C4-C5-C7-C8 -58°; C5-C7-C8-C9 180°; C7-C8-C9-C10 -60°; C8-C9-C10-N11 -71°; C5-C15-C16-N17 -179° | 1.20